**Tautomers (computed, isolated molecules, 298.15 K, from a machine-learned potential, ±0.5 kcal/mol)**

| tautomer A | tautomer B | ΔH (A to B) (kcal/mol) | ΔG (A to B) (kcal/mol) |
| --- | --- | --- | --- |
| C=CC(CCO)OC(O)=Cc1ccc(OC)cc1 | C=CC(CCO)OC(=O)Cc1ccc(OC)cc1 | -25.0 | -24.6 |
| C=CC(CCl)OC(O)=CC(F)F | C=CC(CCl)OC(=O)CC(F)F | -23.8 | -24.0 |
| C=CC(CCl)OC(=C)O | C=CC(CCl)OC(C)=O | -26.6 | -27.5 |
| C=CC(CF)OC(O)=CCCl | C=CC(CF)OC(=O)CCCl | -24.9 | -25.3 |